**Calculated conformers (isolated molecules, atoms numbered as in the SMILES, hydrogens last, ±0.004 eV)**

**CO[C@]1(N)N[C@H]2CCOC[C@H]([N+](=O)[O-])C[C@@H]2[C@]2(NN)CC[C@@H]21**

| conformer | shape | ΔE (eV) |
| --- | --- | --- |
| 1 | C1-O2-C3-N4 62°; O2-C3-N4-H26 63°; C10-C11-N12-O13 95°; C16-C17-N18-N19 72°; C17-N18-N19-H41 -153° | 0.000 |
| 2 | C1-O2-C3-N4 58°; O2-C3-N4-H26 -66°; C10-C11-N12-O13 -74°; C16-C17-N18-N19 76°; C17-N18-N19-H41 -93° | 0.027 |
| 3 | C1-O2-C3-N4 -179°; O2-C3-N4-H26 -67°; C10-C11-N12-O13 131°; C16-C17-N18-N19 64°; C17-N18-N19-H41 -101°; hydrogen bond N19-H···N4 2.20 Å | 0.077 |
| 4 | C1-O2-C3-N4 69°; O2-C3-N4-H26 50°; C10-C11-N12-O13 -79°; C16-C17-N18-N19 72°; C17-N18-N19-H41 -151° | 0.128 |
| 5 | C1-O2-C3-N4 -60°; O2-C3-N4-H26 168°; C10-C11-N12-O13 122°; C16-C17-N18-N19 175°; C17-N18-N19-H41 -92° | 0.180 |

**CO[C@]1(N)N[C@H]2CCOC[C@H]([N+](=O)[O-])C[C@@H]2[C@@]2(NN)CC[C@H]21**

| conformer | shape | ΔE (eV) |
| --- | --- | --- |
| 1 | C1-O2-C3-N4 65°; O2-C3-N4-H26 -179°; C10-C11-N12-O13 124°; C16-C17-N18-N19 -170°; C17-N18-N19-H41 88°; O2 on C3 axial; N4 on C3 equatorial; C7 on C6 equatorial; C15 on C16 equatorial; N18 on C17 axial; C20 on C17 axial; C21 on C22 axial | 0.000 |
| 2 | C1-O2-C3-N4 65°; O2-C3-N4-H26 61°; C10-C11-N12-O13 127°; C16-C17-N18-N19 -73°; C17-N18-N19-H41 -29°; hydrogen bond N19-H···O2 2.13 Å | 0.064 |
| 3 | C1-O2-C3-N4 66°; O2-C3-N4-H26 180°; C10-C11-N12-O13 91°; C16-C17-N18-N19 -55°; C17-N18-N19-H41 -164°; hydrogen bond N19-H···O2 2.09 Å | 0.182 |
| 4 | C1-O2-C3-N4 70°; O2-C3-N4-H26 -81°; C10-C11-N12-O13 114°; C16-C17-N18-N19 -62°; C17-N18-N19-H41 169° | 0.232 |
| 5 | C1-O2-C3-N4 -54°; O2-C3-N4-H26 -49°; C10-C11-N12-O13 118°; C16-C17-N18-N19 -71°; C17-N18-N19-H41 -21°; hydrogen bond N19-H···O2 2.13 Å | 0.272 |

**CO[C@]1(N)NC[C@]1(C#Cn1cncn1)CC(=O)c1cnccn1**

| conformer | shape | ΔE (eV) |
| --- | --- | --- |
| 1 | C1-O2-C3-N4 55°; O2-C3-N4-H27 -173°; C6-C7-C15-C16 -162°; C7-C15-C16-O17 1°; C15-C16-C18-C19 -177° | 0.000 |
| 2 | C1-O2-C3-N4 66°; O2-C3-N4-H27 54°; C6-C7-C15-C16 -165°; C7-C15-C16-O17 -5°; C15-C16-C18-C19 -178° | 0.025 |
| 3 | C1-O2-C3-N4 71°; O2-C3-N4-H27 173°; C6-C7-C15-C16 -45°; C7-C15-C16-O17 67°; C15-C16-C18-C19 161° | 0.088 |
| 4 | C1-O2-C3-N4 71°; O2-C3-N4-H27 54°; C6-C7-C15-C16 -45°; C7-C15-C16-O17 69°; C15-C16-C18-C19 160° | 0.090 |
| 5 | C1-O2-C3-N4 64°; O2-C3-N4-H27 58°; C6-C7-C15-C16 -163°; C7-C15-C16-O17 3°; C15-C16-C18-C19 -178° | 0.103 |